Distorted molecules: computed positions (Å) and forces (eV/Å, ±0.009); atoms in the order of the SMILES, hydrogens last

**CC#C[C@H]1CC[C@H](C)C1**

Energy above the relaxed shape: 1.578 eV

Positions:
C1 -2.614 -2.192 2.078
C2 -1.358 -1.776 1.541
C3 -0.321 -1.333 1.039
C4 0.848 -0.830 0.446
C5 0.761 -0.999 -1.112
C6 0.870 0.288 -1.684
C7 0.329 1.264 -0.663
C8 0.609 2.795 -0.931
C9 0.948 0.749 0.587
H10 -3.179 -2.898 1.407
H11 -3.267 -1.401 2.452
H12 -2.437 -2.832 3.015
H13 1.733 -1.270 0.960
H14 1.761 -1.689 -1.368
H15 -0.007 -1.586 -1.398
H16 0.355 0.386 -2.679
H17 1.946 0.678 -1.905
H18 -0.798 1.082 -0.624
H19 0.116 3.080 -1.790
H20 0.112 3.438 -0.149
H21 1.640 2.952 -1.044
H22 0.424 1.121 1.503
H23 1.923 0.990 0.573

Forces:
C1 -1.114 -2.503 1.743
C2 2.554 1.518 -1.535
C3 -3.720 -1.626 2.107
C4 1.271 1.532 -0.259
C5 6.523 -3.730 2.128
C6 1.287 4.545 -3.556
C7 -1.980 1.360 -0.469
C8 -1.825 -1.707 2.386
C9 -3.745 -1.549 1.368
H10 0.482 0.990 0.433
H11 0.134 0.139 -0.489
H12 -0.100 0.786 -1.172
H13 -0.452 0.087 -0.767
H14 -2.498 1.583 0.261
H15 -2.766 -1.569 -0.798
H16 0.373 -0.095 0.871
H17 -1.413 -1.076 0.399
H18 1.196 0.421 0.116
H19 -0.857 0.510 -2.164
H20 1.004 -0.744 -0.414
H21 1.403 0.449 0.138
H22 0.697 -0.340 -0.639
H23 3.546 1.017 0.312

Bond to hydrogen, length, relaxed length, force on H away from its neighbour:
C1–H10 1.126 1.089 -1.121
C1–H11 1.092 1.089 -0.147
C1–H12 1.148 1.088 -1.410
C4–H13 1.114 1.089 -0.747
C5–H14 1.242 1.089 -2.945
C5–H15 1.008 1.089 3.247
C6–H16 1.125 1.090 -0.950
C6–H17 1.166 1.093 -1.740
C7–H18 1.142 1.095 -1.243
C8–H19 1.031 1.090 2.355
C8–H20 1.128 1.091 -1.154
C8–H21 1.049 1.092 1.431
C9–H22 1.119 1.089 -0.963
C9–H23 1.004 1.093 3.682

**COC/C(O)=C/C(C)=O**

Energy above the relaxed shape: 6.328 eV

Positions:
C1 -3.127 0.751 -0.420
O2 -1.811 0.676 -0.419
C3 -1.331 -0.026 0.640
C4 -0.065 -0.498 0.793
O5 0.558 -1.059 1.799
C6 0.854 -0.175 -0.411
C7 2.205 -0.591 -0.112
C8 3.268 0.022 -1.276
O9 2.790 -1.060 0.834
H10 -3.523 1.301 -1.289
H11 -3.645 -0.350 -0.169
H12 -3.539 1.452 0.486
H13 -1.832 -1.082 1.072
H14 -1.603 0.351 1.667
H15 1.428 -1.140 1.788
H16 0.160 0.408 -1.171
H17 2.419 0.187 -2.291
H18 3.821 -0.757 -1.622
H19 3.484 0.941 -1.185

Forces:
C1 -5.974 -0.020 2.990
O2 3.782 -0.937 -0.519
C3 -5.140 -2.430 6.334
C4 10.341 1.298 -6.637
O5 -10.550 0.447 2.365
C6 -4.786 -1.225 4.253
C7 2.597 4.381 -5.395
C8 -9.165 -5.519 -2.448
O9 -0.482 -1.306 1.752
H10 0.419 -0.919 0.024
H11 1.077 2.764 -1.168
H12 0.956 -1.565 -1.582
H13 -0.364 1.522 -2.186
H14 -0.016 1.127 -0.790
H15 6.965 -0.421 -1.266
H16 2.888 -1.376 0.914
H17 2.327 -0.605 2.521
H18 2.467 -1.509 -0.575
H19 2.656 6.294 1.413

Bond to hydrogen, length, relaxed length, force on H away from its neighbour:
C1–H10 1.102 1.085 -0.628
C1–H11 1.242 1.093 -3.134
C1–H12 1.217 1.095 -2.402
C3–H13 1.246 1.096 -1.901
C3–H14 1.127 1.097 -0.339
O5–H15 0.874 0.997 6.989
C6–H16 1.183 1.077 -2.960
C8–H17 1.334 1.088 -3.475
C8–H18 1.016 1.087 2.695
C8–H19 0.948 1.089 6.839

**CO[C@H](CN)CCc1ccccc1**

Energy above the relaxed shape: 0.383 eV

Positions:
C1 1.857 0.299 -2.320
O2 1.917 -0.915 -1.606
C3 1.039 -0.941 -0.483
C4 1.676 -1.872 0.526
N5 2.954 -1.320 0.958
C6 -0.352 -1.390 -0.908
C7 -1.428 -1.199 0.167
C8 -1.611 0.246 0.550
C9 -1.093 0.748 1.743
C10 -1.224 2.094 2.068
C11 -1.870 2.856 1.175
C12 -2.405 2.470 0.008
C13 -2.269 1.125 -0.312
H14 0.856 0.493 -2.715
H15 2.150 1.140 -1.686
H16 2.551 0.216 -3.152
H17 0.999 0.063 -0.047
H18 1.752 -2.866 0.066
H19 1.023 -1.958 1.395
H20 3.557 -1.239 0.149
H21 3.411 -1.945 1.607
H22 -0.304 -2.441 -1.204
H23 -0.642 -0.824 -1.796
H24 -1.182 -1.783 1.055
H25 -2.371 -1.593 -0.217
H26 -0.578 0.080 2.420
H27 -0.814 2.465 2.996
H28 -1.983 4.006 1.451
H29 -2.922 3.135 -0.669
H30 -2.682 0.749 -1.241

Forces:
C1 -0.015 -0.009 -0.006
O2 0.001 0.005 0.016
C3 0.016 0.003 -0.011
C4 -0.021 -0.012 0.000
N5 0.020 0.013 -0.035
C6 0.010 -0.024 0.002
C7 0.000 0.009 -0.009
C8 -0.004 0.027 0.008
C9 0.199 -0.377 0.208
C10 0.904 -2.062 0.834
C11 -0.628 6.582 1.618
C12 -0.583 -1.552 -1.759
C13 -0.126 -0.298 -0.366
H14 0.001 -0.003 0.001
H15 0.007 0.008 0.007
H16 0.004 0.001 -0.008
H17 -0.003 0.002 0.004
H18 -0.002 0.010 -0.001
H19 0.009 -0.003 -0.002
H20 -0.018 0.001 0.024
H21 0.001 -0.014 0.009
H22 -0.001 0.011 0.002
H23 -0.003 0.003 -0.001
H24 -0.004 0.003 -0.003
H25 -0.004 -0.011 0.006
H26 0.007 -0.060 -0.011
H27 -0.091 0.152 -0.111
H28 0.235 -2.425 -0.588
H29 0.081 0.083 0.184
H30 0.007 -0.062 -0.009

Bond to hydrogen, length, relaxed length, force on H away from its neighbour:
C1–H14 1.093 1.093 -0.002
C1–H15 1.093 1.093 0.012
C1–H16 1.087 1.087 0.009
C3–H17 1.095 1.095 0.004
C4–H18 1.098 1.098 -0.009
C4–H19 1.090 1.090 -0.007
N5–H20 1.012 1.012 -0.030
N5–H21 1.010 1.010 0.015
C6–H22 1.093 1.093 -0.011
C6–H23 1.092 1.092 0.003
C7–H24 1.091 1.091 -0.005
C7–H25 1.092 1.092 0.005
C9–H26 1.082 1.082 0.034
C10–H27 1.080 1.080 -0.078
C11–H28 1.188 1.081 -2.506
C12–H29 1.081 1.081 -0.103
C13–H30 1.084 1.084 0.027

**COC[C@H]1COC(=O)[C@@H]1C1CCC1**

Energy above the relaxed shape: 2.658 eV

Positions:
C1 2.065 -2.453 -1.409
O2 1.393 -1.251 -1.476
C3 1.825 -0.302 -0.561
C4 1.025 0.912 -0.471
C5 1.107 1.665 -1.833
O6 -0.163 2.521 -1.927
C7 -1.077 1.959 -1.076
O8 -2.149 2.486 -1.058
C9 -0.498 0.699 -0.382
C10 -1.066 0.519 1.061
C11 -2.457 0.298 1.335
C12 -2.122 -0.700 2.458
C13 -0.698 -0.768 1.735
H14 1.590 -3.088 -2.262
H15 2.079 -2.945 -0.478
H16 3.098 -2.315 -1.662
H17 2.866 -0.035 -0.693
H18 1.791 -0.740 0.457
H19 1.351 1.635 0.297
H20 1.093 0.967 -2.684
H21 1.886 2.350 -1.897
H22 -0.791 -0.180 -0.958
H23 -0.728 1.441 1.624
H24 -3.082 1.135 1.452
H25 -2.961 -0.258 0.351
H26 -2.682 -1.546 2.601
H27 -2.032 -0.133 3.434
H28 0.118 -0.748 2.470
H29 -0.675 -1.457 1.192

Forces:
C1 -0.341 -1.042 -3.233
O2 -1.225 1.077 -0.253
C3 1.284 -1.499 2.621
C4 -1.934 2.111 -2.193
C5 -2.859 -0.114 0.053
O6 2.173 -2.038 0.806
C7 0.478 0.383 -1.329
O8 -0.697 -0.612 1.050
C9 -0.892 0.748 1.075
C10 3.720 2.554 -1.233
C11 -3.954 -2.575 -3.090
C12 2.094 3.251 0.247
C13 -0.748 9.481 10.390
H14 0.884 0.777 1.806
H15 -0.663 -0.576 1.397
H16 0.827 0.108 -0.341
H17 0.535 0.015 -0.434
H18 0.153 -0.201 -0.224
H19 0.065 -0.725 -0.042
H20 0.022 0.284 0.352
H21 1.441 1.037 -0.163
H22 0.029 0.092 -0.247
H23 -0.075 -1.038 -0.227
H24 -0.792 0.982 0.566
H25 1.146 0.961 2.437
H26 -1.308 -2.065 0.151
H27 -0.042 -0.721 -0.993
H28 0.045 -0.156 -0.552
H29 0.636 -10.502 -8.395

Bond to hydrogen, length, relaxed length, force on H away from its neighbour:
C1–H14 1.165 1.086 -2.107
C1–H15 1.053 1.095 1.495
C1–H16 1.072 1.093 0.891
C3–H17 1.083 1.098 0.571
C3–H18 1.109 1.097 -0.131
C4–H19 1.104 1.094 -0.485
C5–H20 1.101 1.091 -0.453
C5–H21 1.039 1.087 1.774
C9–H22 1.091 1.096 0.048
C10–H23 1.132 1.094 -0.981
C11–H24 1.051 1.086 1.316
C11–H25 1.238 1.090 -2.836
C12–H26 1.025 1.088 2.441
C12–H27 1.132 1.088 -1.220
C13–H28 1.098 1.089 -0.339
C13–H29 0.878 1.092 13.457